A relaxed molecule: calculated positions (Å); atoms in the order of the SMILES, hydrogens last

C=C[C@H](COC)C[C@H](C=C)P(C)C:

atom x y z
C1 1.065 2.734 -0.467
C2 1.322 1.434 -0.598
C3 1.284 0.447 0.531
C4 2.643 -0.211 0.719
O5 2.969 -0.947 -0.440
C6 4.229 -1.561 -0.325
C7 0.206 -0.619 0.306
C8 -1.215 -0.046 0.295
C9 -1.559 0.573 1.612
C10 -2.012 1.817 1.778
P11 -2.445 -1.396 -0.074
C12 -3.922 -0.355 -0.402
C13 -1.983 -1.761 -1.817
H14 1.107 3.405 -1.314
H15 0.802 3.159 0.494
H16 1.577 1.030 -1.572
H17 1.062 0.988 1.455
H18 3.410 0.550 0.906
H19 2.613 -0.884 1.588
H20 4.255 -2.251 0.525
H21 5.020 -0.817 -0.192
H22 4.409 -2.115 -1.241
H23 0.415 -1.128 -0.635
H24 0.280 -1.372 1.097
H25 -1.299 0.712 -0.491
H26 -1.433 -0.066 2.483
H27 -2.258 2.200 2.757
H28 -2.146 2.480 0.932
H29 -4.733 -0.986 -0.764
H30 -3.714 0.418 -1.144
H31 -4.247 0.120 0.522
H32 -1.846 -0.847 -2.399
H33 -1.071 -2.352 -1.857
H34 -2.781 -2.350 -2.269